Enthalpies of homolysis of O=C(CC(F)(F)F)NCc1ccccc1 (computed, isolated molecules, 298.15 K, machine-learned potential, ±3 kJ/mol)

bond: radicals formed | enthalpy of homolysis (kJ/mol)
C-C: O=[C]NCc1ccccc1 + [CH2]C(F)(F)F | 369.9
C-C: [CH2]C(=O)NCc1ccccc1 + F[C](F)F | 398.1
C-F: O=C(C[C](F)F)NCc1ccccc1 + [F] | 530.2
C-N: O=[C]CC(F)(F)F + [NH]Cc1ccccc1 | 413.2
C-N: [NH]C(=O)CC(F)(F)F + [CH2]c1ccccc1 | 357.4
C-C: [CH2]NC(=O)CC(F)(F)F + [c]1ccccc1 | 403.6
C-H: O=C([CH]C(F)(F)F)NCc1ccccc1 + [H] | 418.9
N-H: O=C(CC(F)(F)F)[N]Cc1ccccc1 + [H] | 456.5
C-H: O=C(CC(F)(F)F)N[CH]c1ccccc1 + [H] | 360.0
C-H: O=C(CC(F)(F)F)NCc1[c]cccc1 + [H] | 470.7
C-H: O=C(CC(F)(F)F)NCc1c[c]ccc1 + [H] | 471.3
C-H: O=C(CC(F)(F)F)NCc1cc[c]cc1 + [H] | 472.4